## Enthalpies of isomers, calculated (gas phase, 298.15 K)

### C13H15NO2 (±3 kJ/mol)

isomer: ΔH relative to the lowest isomer listed (kJ/mol)
O=C(O)C[C@H]1CCC=C[C@@H]1c1ccncc1: 0
NC(=O)[C@H]1C=CCC[C@@H]1Oc1ccccc1: 23
NC(=O)[C@H]1CCC=C[C@@H]1Oc1ccccc1: 27
COC(=O)[C@H]1CCC=C[C@@H]1c1ccncc1: 44
COc1ccc([C@H]2[C@@H]3[C@@H](NC(C)=O)[C@H]23)cc1: 244
Cc1ccc([C@H]2C=CCC[C@@H]2[N+](=O)[O-])cc1: 279
O=[N+]([O-])[C@H]1C=CCC[C@@H]1Cc1ccccc1: 290
CC(C)(C)[C@H]1C=C1c1ccc([N+](=O)[O-])cc1: 471

### C4H8N2O2 (±0.8 kJ/mol)

NCC/C=C/[N+](=O)[O-]: 0
NCC/C=C\[N+](=O)[O-]: 7

### C6H9NO3 (±0.8 kJ/mol)

C=CO[C@H](O)/C=C/C(N)=O: 0
C=CO[C@H](O)/C=C\C(N)=O: 1

### C9H10F2 (±0.9 kJ/mol)

C=C/C=C/C=C/C=C/C(F)F: 0
C=C/C=C/C=C\C=C\C(F)F: 7
C=C/C=C/C=C/C=C\C(F)F: 8
C=C/C=C/C=C\C=C/C(F)F: 16

### C10H12N2O2S (±1 kJ/mol)

CS[C@H]1C[C@@H]1Cc1ccc([N+](=O)[O-])cn1: 0
CS[C@H]1C[C@H]1Cc1ccc([N+](=O)[O-])cn1: 1

### C7H5ClO2S (±2 kJ/mol)

O=C(Cl)CC(=O)c1cccs1: 0
O=C(CCl)C(=O)c1cccs1: 49